**Heats of reaction, computed (gas phase, 298.15 K, ±0.7 kcal/mol)**

reaction: reaction enthalpy (kcal/mol)
CC(F)(F)F + COc1cccc(C(N)=O)c1 = NC(=O)c1cccc(OCC(F)(F)F)c1 + C: 1.1
CC + CCCCCCC=O = CCCCCCC(C)=O + C: -10.5
CC(Br)c1cccc2c1NCCCC2OC(F)(F)F = C=Cc1cccc2c1NCCCC2OC(F)(F)F + Br: 17.1
CCN=CCC=NO + O = CCN=CCC=O + NO: 13.0
CCC + CCC#CCCC = CCCC#CCC(C)C + C: -5.2
CC(C)CNC(=O)OCC1CC1Cl + Cl = CC(C)CNC(=O)OCC1CC1 + ClCl: 28.9